# Enthalpies of homolysis, calculated (gas phase, 298.15 K, some bonds left out, machine-learned potential, ±0.4 kcal/mol)

## C=CCPCC(=C)C

{"bond": "C-C", "radicals_formed": "vinyl radical, [CH]=C + [CH2]PCC(=C)C", "enthalpy_of_homolysis_kcal_per_mol": 97.1}
{"bond": "C-P", "radicals_formed": "allyl radical, [CH2]C=C + C=C(C)C[PH]", "enthalpy_of_homolysis_kcal_per_mol": 59.6}
{"bond": "C-P", "radicals_formed": "C=CC[PH] + [CH2]C(=C)C", "enthalpy_of_homolysis_kcal_per_mol": 60.8}
{"bond": "C-C", "radicals_formed": "[CH2]PCC=C + C=[C]C", "enthalpy_of_homolysis_kcal_per_mol": 95.3}
{"bond": "C-C", "radicals_formed": "C=[C]CPCC=C + methyl radical, [CH3]", "enthalpy_of_homolysis_kcal_per_mol": 99.6}
{"bond": "C-H", "radicals_formed": "[CH]=CCPCC(=C)C + hydrogen atom, [H]", "enthalpy_of_homolysis_kcal_per_mol": 111.1}
{"bond": "C-H", "radicals_formed": "C=[C]CPCC(=C)C + hydrogen atom, [H]", "enthalpy_of_homolysis_kcal_per_mol": 107.8}
{"bond": "C-H", "radicals_formed": "C=C[CH]PCC(=C)C + hydrogen atom, [H]", "enthalpy_of_homolysis_kcal_per_mol": 85.5}
{"bond": "P-H", "radicals_formed": "C=CC[P]CC(=C)C + hydrogen atom, [H]", "enthalpy_of_homolysis_kcal_per_mol": 81.0}
{"bond": "C-H", "radicals_formed": "C=CCP[CH]C(=C)C + hydrogen atom, [H]", "enthalpy_of_homolysis_kcal_per_mol": 86.8}
{"bond": "C-H", "radicals_formed": "[CH]=C(C)CPCC=C + hydrogen atom, [H]", "enthalpy_of_homolysis_kcal_per_mol": 112.2}
{"bond": "C-H", "radicals_formed": "[CH2]C(=C)CPCC=C + hydrogen atom, [H]", "enthalpy_of_homolysis_kcal_per_mol": 88.8}

## [N-]=[N+]=CC=CC=O

{"bond": "C-C", "radicals_formed": "[CH]=[N+]=[N-] + [CH]=CC=O", "enthalpy_of_homolysis_kcal_per_mol": 106.3}
{"bond": "C-C", "radicals_formed": "[CH]=CC=[N+]=[N-] + formyl radical, [CH]=O", "enthalpy_of_homolysis_kcal_per_mol": 101.0}
{"bond": "C-H", "radicals_formed": "[N-]=[N+]=[C]C=CC=O + hydrogen atom, [H]", "enthalpy_of_homolysis_kcal_per_mol": 97.0}
{"bond": "C-H", "radicals_formed": "[N-]=[N+]=C[C]=CC=O + hydrogen atom, [H]", "enthalpy_of_homolysis_kcal_per_mol": 95.8}
{"bond": "C-H", "radicals_formed": "[N-]=[N+]=CC=[C]C=O + hydrogen atom, [H]", "enthalpy_of_homolysis_kcal_per_mol": 113.3}
{"bond": "C-H", "radicals_formed": "[N-]=[N+]=CC=C[C]=O + hydrogen atom, [H]", "enthalpy_of_homolysis_kcal_per_mol": 90.0}

## C#CCOC=O

{"bond": "C-C", "radicals_formed": "[C]#C + [CH2]OC=O", "enthalpy_of_homolysis_kcal_per_mol": 121.0}
{"bond": "C-O", "radicals_formed": "C#C[CH2] + [O]C=O", "enthalpy_of_homolysis_kcal_per_mol": 76.8}
{"bond": "C-O", "radicals_formed": "C#CC[O] + formyl radical, [CH]=O", "enthalpy_of_homolysis_kcal_per_mol": 99.7}
{"bond": "C-H", "radicals_formed": "[C]#CCOC=O + hydrogen atom, [H]", "enthalpy_of_homolysis_kcal_per_mol": 133.9}
{"bond": "C-H", "radicals_formed": "C#C[CH]OC=O + hydrogen atom, [H]", "enthalpy_of_homolysis_kcal_per_mol": 87.8}
{"bond": "C-H", "radicals_formed": "C#CCO[C]=O + hydrogen atom, [H]", "enthalpy_of_homolysis_kcal_per_mol": 99.5}

## NC1CN(Br)CCO1

{"bond": "C-N", "radicals_formed": "amino radical, [NH2] + BrN1C[CH]OCC1", "enthalpy_of_homolysis_kcal_per_mol": 91.0}
{"bond": "Br-N", "radicals_formed": "NC1C[N]CCO1 + bromine atom, [Br]", "enthalpy_of_homolysis_kcal_per_mol": 48.0}
{"bond": "N-H", "radicals_formed": "[NH]C1CN(Br)CCO1 + hydrogen atom, [H]", "enthalpy_of_homolysis_kcal_per_mol": 103.2}
{"bond": "C-H", "radicals_formed": "N[C]1CN(Br)CCO1 + hydrogen atom, [H]", "enthalpy_of_homolysis_kcal_per_mol": 95.4}
{"bond": "C-H", "radicals_formed": "NC1CN(Br)C[CH]O1 + hydrogen atom, [H]", "enthalpy_of_homolysis_kcal_per_mol": 97.1}

## C=CCC=CP

{"bond": "C-C", "radicals_formed": "vinyl radical, [CH]=C + [CH2]C=CP", "enthalpy_of_homolysis_kcal_per_mol": 85.0}
{"bond": "C-C", "radicals_formed": "allyl radical, [CH2]C=C + [CH]=CP", "enthalpy_of_homolysis_kcal_per_mol": 85.1}
{"bond": "C-P", "radicals_formed": "[CH]=CCC=C + [PH2]", "enthalpy_of_homolysis_kcal_per_mol": 82.5}
{"bond": "C-H", "radicals_formed": "[CH]=CCC=CP + hydrogen atom, [H]", "enthalpy_of_homolysis_kcal_per_mol": 111.3}
{"bond": "C-H", "radicals_formed": "C=[C]CC=CP + hydrogen atom, [H]", "enthalpy_of_homolysis_kcal_per_mol": 108.1}
{"bond": "C-H", "radicals_formed": "C=C[CH]C=CP + hydrogen atom, [H]", "enthalpy_of_homolysis_kcal_per_mol": 75.1}
{"bond": "C-H", "radicals_formed": "C=CC[C]=CP + hydrogen atom, [H]", "enthalpy_of_homolysis_kcal_per_mol": 107.2}
{"bond": "C-H", "radicals_formed": "C=CCC=[C]P + hydrogen atom, [H]", "enthalpy_of_homolysis_kcal_per_mol": 103.7}
{"bond": "P-H", "radicals_formed": "C=CCC=C[PH] + hydrogen atom, [H]", "enthalpy_of_homolysis_kcal_per_mol": 76.4}

## CP(C)c1ccno1

{"bond": "C-P", "radicals_formed": "methyl radical, [CH3] + C[P]c1ccno1", "enthalpy_of_homolysis_kcal_per_mol": 70.5}
{"bond": "C-P", "radicals_formed": "C[P]C + [c]1ccno1", "enthalpy_of_homolysis_kcal_per_mol": 93.7}
{"bond": "C-H", "radicals_formed": "[CH2]P(C)c1ccno1 + hydrogen atom, [H]", "enthalpy_of_homolysis_kcal_per_mol": 99.0}
{"bond": "C-H", "radicals_formed": "CP(C)c1[c]cno1 + hydrogen atom, [H]", "enthalpy_of_homolysis_kcal_per_mol": 121.4}
{"bond": "C-H", "radicals_formed": "CP(C)c1c[c]no1 + hydrogen atom, [H]", "enthalpy_of_homolysis_kcal_per_mol": 116.7}